Bonds broken and formed, calculated (isolated molecules, 298.15 K, bond dissociation enthalpies in kJ/mol, ±2 kJ/mol):

CCc1cc(CO)ccn1 + hydrogen fluoride, F → CCF + OCc1ccncc1; broken C-C in CCc1cc(CO)ccn1 414, F-H in hydrogen fluoride, F 570; formed C-F in CCF 473, C-H in OCc1ccncc1 449; ΔH 984 - 922 = 62 kJ/mol

CCc1cc(Cc2ccccc2)ccn1 + hydrogen peroxide, OO → OCc1cc(Cc2ccccc2)ccn1 + methanol, CO; broken C-C in CCc1cc(Cc2ccccc2)ccn1 330, O-O in hydrogen peroxide, OO 210; formed C-O in OCc1cc(Cc2ccccc2)ccn1 355, C-O in methanol, CO 384; ΔH 540 - 739 = -199 kJ/mol